**Calculated conformers (isolated molecules, atoms numbered as in the SMILES, hydrogens last, machine-learned potential, ±0.4 kJ/mol)**

NC[C@@H]1C[C@@H](/N=C\[C@H]2CCC[C@H]([N+](=O)[O-])C2)CC[C@@H]1OC(F)(F)F:

conformer	shape	energy above the lowest (kJ/mol)
1	H25-N1-C2-C3 -68°; N1-C2-C3-C4 -154°; C4-C5-N6-C7 -104°; N6-C7-C8-C9 155°; C11-C12-N13-O14 118°; C2 on C3 axial; N6 on C5 equatorial; O20 on C19 equatorial; C7 on C8 axial; N13 on C12 equatorial; hydrogen bond N1-H···O20 2.30 Å	0.0
2	H25-N1-C2-C3 59°; N1-C2-C3-C4 -157°; C4-C5-N6-C7 -120°; N6-C7-C8-C9 76°; C11-C12-N13-O14 108°; C2 on C3 axial; N6 on C5 equatorial; O20 on C19 equatorial; C7 on C8 axial; N13 on C12 equatorial	0.4
3	H25-N1-C2-C3 -165°; N1-C2-C3-C4 68°; C4-C5-N6-C7 -126°; N6-C7-C8-C9 166°; C11-C12-N13-O14 -42°; C2 on C3 axial; N6 on C5 equatorial; O20 on C19 equatorial; C7 on C8 axial; N13 on C12 equatorial	0.5
4	H25-N1-C2-C3 -70°; N1-C2-C3-C4 -64°; C4-C5-N6-C7 -124°; N6-C7-C8-C9 90°; C11-C12-N13-O14 -83°	6.4
5	H25-N1-C2-C3 -178°; N1-C2-C3-C4 -51°; C4-C5-N6-C7 -89°; N6-C7-C8-C9 148°; C11-C12-N13-O14 -39°	14.4

c1ncn([C@@H](Cc2ccc3c[nH]nc3n2)N[C@@H]2CCCCCS2)n1:

conformer	shape	energy above the lowest (kJ/mol)
1	C3-N4-C5-C6 113°; N4-C5-C6-C7 -58°; C5-C6-C7-C8 146°; N4-C5-N16-C17 56°; C5-N16-C17-C18 -166°	0.0
2	C3-N4-C5-C6 -8°; N4-C5-C6-C7 -175°; C5-C6-C7-C8 68°; N4-C5-N16-C17 -80°; C5-N16-C17-C18 -175°	4.4
3	C3-N4-C5-C6 114°; N4-C5-C6-C7 -60°; C5-C6-C7-C8 103°; N4-C5-N16-C17 -180°; C5-N16-C17-C18 -58°	9.1
4	C3-N4-C5-C6 147°; N4-C5-C6-C7 -61°; C5-C6-C7-C8 118°; N4-C5-N16-C17 -59°; C5-N16-C17-C18 -138°	10.3
5	C3-N4-C5-C6 127°; N4-C5-C6-C7 -63°; C5-C6-C7-C8 150°; N4-C5-N16-C17 -46°; C5-N16-C17-C18 -71°	10.5

C[Si](C)(C)c1ccncc1NS(=O)(=O)c1ncnc2ncccc12:

conformer	shape	energy above the lowest (kJ/mol)
1	C1-Si2-C5-C6 44°; C9-C10-N11-S12 100°; C10-N11-S12-O13 41°; N11-S12-C15-N16 -31°	0.0
2	C1-Si2-C5-C6 174°; C9-C10-N11-S12 68°; C10-N11-S12-O13 174°; N11-S12-C15-N16 92°	1.4
3	C1-Si2-C5-C6 177°; C9-C10-N11-S12 51°; C10-N11-S12-O13 173°; N11-S12-C15-N16 27°	1.5
4	C1-Si2-C5-C6 -4°; C9-C10-N11-S12 -34°; C10-N11-S12-O13 58°; N11-S12-C15-N16 -24°	4.0
5	C1-Si2-C5-C6 119°; C9-C10-N11-S12 -35°; C10-N11-S12-O13 -171°; N11-S12-C15-N16 -18°	4.1

CS(=O)(=O)OCO:

conformer	shape	energy above the lowest (kJ/mol)
1	C1-S2-O5-C6 -146°; S2-O5-C6-O7 81°; O5-C6-O7-H13 -72°; hydrogen bond O7-H···O4 2.15 Å	0.0
2	C1-S2-O5-C6 -92°; S2-O5-C6-O7 -77°; O5-C6-O7-H13 70°; hydrogen bond O7-H···O4 2.15 Å	0.9

13
CS(=O)(=O)OCO conformer 1, 0.0 kJ/mol
C -0.06 -1.84 -0.85
S -0.79 -0.42 -0.12
O -2.06 -0.19 -0.71
O -0.69 -0.51 1.31
O 0.24 0.67 -0.61
C 0.47 1.77 0.32
O 1.36 1.43 1.31
H -0.70 -2.68 -0.60
H -0.03 -1.69 -1.93
H 0.93 -1.97 -0.44
H -0.50 2.09 0.70
H 0.92 2.54 -0.30
H 0.90 0.81 1.90

13
CS(=O)(=O)OCO conformer 2, 0.9 kJ/mol
C -0.59 -1.22 -1.28
S 0.76 -0.64 -0.32
O 1.65 -1.72 -0.10
O 1.22 0.59 -0.89
O 0.08 -0.32 1.06
C -0.39 1.05 1.25
O 0.63 1.92 1.52
H -0.20 -1.47 -2.26
H -1.01 -2.10 -0.80
H -1.33 -0.43 -1.36
H -1.03 0.99 2.11
H -0.95 1.33 0.35
H 1.15 2.01 0.72

ClC[C@@H](Cl)CCBr:

conformer	shape	energy above the lowest (kJ/mol)
1	Cl1-C2-C3-Cl4 172°; C2-C3-C5-C6 178°; C3-C5-C6-Br7 -64°	0.0
2	Cl1-C2-C3-Cl4 172°; C2-C3-C5-C6 177°; C3-C5-C6-Br7 -176°	3.8
3	Cl1-C2-C3-Cl4 179°; C2-C3-C5-C6 -53°; C3-C5-C6-Br7 -176°	5.7
4	Cl1-C2-C3-Cl4 -67°; C2-C3-C5-C6 173°; C3-C5-C6-Br7 -176°	9.8
5	Cl1-C2-C3-Cl4 166°; C2-C3-C5-C6 72°; C3-C5-C6-Br7 61°	11.5

14
ClC[C@@H](Cl)CCBr conformer 1, 0.0 kJ/mol
Cl 2.07 -1.66 -1.08
C 1.17 -0.19 -1.55
C 0.50 0.43 -0.34
Cl -0.17 2.01 -0.89
C -0.61 -0.42 0.24
C -1.26 0.16 1.48
Br 0.01 0.27 2.95
H 0.43 -0.48 -2.30
H 1.88 0.50 -1.99
H 1.24 0.67 0.41
H -1.39 -0.55 -0.52
H -0.20 -1.41 0.46
H -2.06 -0.48 1.83
H -1.62 1.17 1.32

14
ClC[C@@H](Cl)CCBr conformer 2, 3.8 kJ/mol
Cl -1.27 2.56 -0.39
C 0.18 1.92 0.44
C 0.56 0.57 -0.13
Cl 2.14 0.13 0.62
C -0.47 -0.51 0.16
C -0.10 -1.84 -0.48
Br -1.50 -3.14 -0.20
H -0.06 1.84 1.50
H 0.98 2.64 0.29
H 0.75 0.66 -1.20
H -0.58 -0.63 1.23
H -1.43 -0.18 -0.24
H 0.80 -2.26 -0.05
H 0.02 -1.75 -1.56

14
ClC[C@@H](Cl)CCBr conformer 3, 5.7 kJ/mol
Cl 0.92 0.65 -2.34
C 0.44 -0.79 -1.40
C -0.77 -0.48 -0.55
Cl -1.18 -2.00 0.31
C -0.61 0.66 0.44
C 0.60 0.50 1.35
Br 0.65 1.94 2.65
H 0.22 -1.58 -2.11
H 1.29 -1.08 -0.79
H -1.62 -0.27 -1.20
H -0.52 1.59 -0.12
H -1.51 0.73 1.05
H 1.53 0.57 0.80
H 0.56 -0.42 1.92

14
ClC[C@@H](Cl)CCBr conformer 4, 9.8 kJ/mol
Cl 2.09 -1.71 1.01
C 0.33 -1.54 1.20
C -0.19 -0.19 0.76
Cl 0.41 1.08 1.87
C 0.14 0.16 -0.68
C -0.53 1.43 -1.13
Br -0.19 1.76 -3.01
H -0.13 -2.32 0.58
H 0.10 -1.72 2.24
H -1.27 -0.21 0.90
H 1.22 0.24 -0.80
H -0.20 -0.67 -1.31
H -0.15 2.30 -0.60
H -1.61 1.39 -1.03

C#CC/C=C/c1cccc(OC)c1:

conformer	shape	energy above the lowest (kJ/mol)
1	C2-C3-C4-C5 1°; C4-C5-C6-C7 168°; C9-C10-O11-C12 180°	0.0
2	C2-C3-C4-C5 0°; C4-C5-C6-C7 -8°; C9-C10-O11-C12 0°	0.2
3	C2-C3-C4-C5 0°; C4-C5-C6-C7 166°; C9-C10-O11-C12 0°	0.5
4	C2-C3-C4-C5 0°; C4-C5-C6-C7 -15°; C9-C10-O11-C12 180°	0.5
5	C2-C3-C4-C5 -125°; C4-C5-C6-C7 166°; C9-C10-O11-C12 179°	1.8